Bond dissociation enthalpies, calculated (gas phase, 298.15 K, machine-learned potential, ±0.5 kcal/mol):

**CP(C)C(O)(C#N)CCC#N**

| bond | radicals formed | bond dissociation enthalpy (kcal/mol) |
| --- | --- | --- |
| C-C | [CH2]CC(O)(C#N)P(C)C + [C]#N | 119.7 |
| C-C | CP(C)[C](O)CCC#N + [C]#N | 107.8 |
| C-H | CP(C)C(O)(C#N)[CH]CC#N + [H] | 100.0 |
| C-H | [CH2]P(C)C(O)(C#N)CCC#N + [H] | 99.1 |
| O-H | CP(C)C([O])(C#N)CCC#N + [H] | 97.8 |
| C-H | CP(C)C(O)(C#N)C[CH]C#N + [H] | 93.8 |
| C-C | [CH2]C(O)(C#N)P(C)C + [CH2]C#N | 82.5 |
| C-O | CP(C)[C](C#N)CCC#N + [OH] | 80.5 |
| C-P | [CH3] + C[P]C(O)(C#N)CCC#N | 76.0 |
| C-C | CP(C)[C](O)C#N + [CH2]CC#N | 75.7 |
| C-P | C[P]C + N#CCC[C](O)C#N | 60.1 |

**CS(=O)CCC1CC1**

| bond | radicals formed | bond dissociation enthalpy (kcal/mol) |
| --- | --- | --- |
| C-H | CS(=O)CCC1[CH]C1 + [H] | 108.9 |
| C-H | CS(=O)CC[C]1CC1 + [H] | 106.4 |
| C-H | [CH2]S(=O)CCC1CC1 + [H] | 101.2 |
| C-H | CS(=O)[CH]CC1CC1 + [H] | 98.3 |
| C-C | [CH2]CS(C)=O + [CH]1CC1 | 97.7 |
| C-H | CS(=O)C[CH]C1CC1 + [H] | 95.5 |
| C-C | [CH2]S(C)=O + [CH2]C1CC1 | 87.6 |
| C-S | C[S]=O + [CH2]CC1CC1 | 55.1 |
| C-S | [CH3] + O=[S]CCC1CC1 | 54.5 |

**FC1C=COC=C1**

| bond | radicals formed | bond dissociation enthalpy (kcal/mol) |
| --- | --- | --- |
| C-H | FC1[C]=COC=C1 + [H] | 114.8 |
| C-H | FC1C=[C]OC=C1 + [H] | 114.0 |
| C-F | [F] + [CH]1C=COC=C1 | 91.0 |
| C-H | F[C]1C=COC=C1 + [H] | 80.9 |